Computed conformers (gas phase, atoms numbered as in the SMILES, hydrogens last, machine-learned potential, ±0.004 eV)

N#C/C=N\Cc1ccncc1:

| conformer | shape | energy above the lowest (eV) |
| --- | --- | --- |
| 1 | C3-N4-C5-C6 109°; N4-C5-C6-C7 65° | 0.000 |
| 2 | C3-N4-C5-C6 -121°; N4-C5-C6-C7 130° | 0.001 |
| 3 | C3-N4-C5-C6 -179°; N4-C5-C6-C7 91° | 0.073 |

CC#C[C@@H]1N[C@H]1c1ccco1:

| conformer | shape | energy above the lowest (eV) |
| --- | --- | --- |
| 1 | N5-C6-C7-C8 -3° | 0.000 |
| 2 | N5-C6-C7-C8 -2° | 0.000 |
| 3 | N5-C6-C7-C8 -145° | 0.015 |
| 4 | N5-C6-C7-C8 94° | 0.057 |
| 5 | N5-C6-C7-C8 35° | 0.097 |